Computed forces (±9 kJ/mol/nm), one bond to hydrogen stretched or pressed. Atoms in the order of the SMILES, hydrogens last

molecule	bond	relaxed length (nm)	length (nm)	force on H, away from its neighbour (kJ/mol/nm)	energy above the relaxed shape (kJ/mol)
CC(=O)CC=C=CC[N+](=O)[O-]	C7–H18	0.1083	0.0952	6400	36.6
O=C1OC[C@@H](CCl)[C@H]1[SiH3]	C5–H12	0.1092	0.1310	-3690	49.5
N#C[C@@](N)(CB(O)O)C(=O)O	O7–H16	0.0956	0.1051	-3558	19.0
C=C[C@@H]([SiH3])OC(=O)C[N+](=O)[O-]	Si4–H18	0.1475	0.1622	-1905	15.7
O=C(CCCl)OC[C@@H]1CO1	C9–H19	0.1082	0.0995	3725	14.8
CO/C(CB(O)O)=N/CN	C9–H19	0.1091	0.1309	-3619	48.8